# Calculated bonds broken and formed (isolated molecules, 298.15 K, bond dissociation enthalpies in kJ/mol, from a machine-learned potential, ±2 kJ/mol)

NC(Cc1ccccc1)C(=O)NCCO + N -> NNCCO + NC(C=O)Cc1ccccc1: ΔH 225.9 kJ/mol
  broken: N-C in NC(Cc1ccccc1)C(=O)NCCO 415.7, N-H in N 448.6
  formed: N-N in NNCCO 269.0, C-H in NC(C=O)Cc1ccccc1 369.4

NCCC(Cl)Cl + CCl -> CC(CN)C(Cl)Cl + Cl: ΔH -38.6 kJ/mol
  broken: C-H in NCCC(Cl)Cl 417.9, C-Cl in CCl 349.7
  formed: C-C in CC(CN)C(Cl)Cl 375.1, H-Cl in Cl 431.1

COCC(S)C(=O)NCS + C -> CC + O=C(NCS)C(S)CO: ΔH -37.8 kJ/mol
  broken: C-O in COCC(S)C(=O)NCS 352.9, C-H in C 438.0
  formed: C-C in CC 376.5, O-H in O=C(NCS)C(S)CO 452.2

SC1CCCC1Br + BrBr -> Br + SC1(Br)CCCC1Br: ΔH -42.9 kJ/mol
  broken: H-C in SC1CCCC1Br 367.7, Br-Br in BrBr 192.5
  formed: H-Br in Br 364.7, C-Br in SC1(Br)CCCC1Br 238.4

CC(=O)NCC(O)C#N + OO -> N#CO + CC(=O)NCC(O)O: ΔH -224.2 kJ/mol
  broken: C-C in CC(=O)NCC(O)C#N 469.1, O-O in OO 209.5
  formed: C-O in N#CO 491.9, C-O in CC(=O)NCC(O)O 410.9